# Enthalpies of isomers of C10H10O2S, calculated (isolated molecules, 298.15 K, machine-learned potential, ±0.2 kcal/mol)

{"isomer": "O=C[C@H](/C=C\\[C@H]1CO1)c1cccs1", "enthalpy_above_the_lowest_of_these_kcal_per_mol": 0.9}
{"isomer": "O=C[C@H](/C=C\\[C@@H]1CO1)c1cccs1", "enthalpy_above_the_lowest_of_these_kcal_per_mol": 0.6}
{"isomer": "O=C[C@H](/C=C/[C@@H]1CO1)c1cccs1", "enthalpy_above_the_lowest_of_these_kcal_per_mol": 0.3}
{"isomer": "O=C[C@H](/C=C/[C@H]1CO1)c1cccs1", "enthalpy_above_the_lowest_of_these_kcal_per_mol": 0.0}